Conformers (computed, isolated molecules, atoms numbered as in the SMILES, hydrogens last, ±0.004 eV)

COC(=O)n1cc(/C=C/[C@@]2(C(=O)NC3CC3)CCCNC2)nn1

{"conformer": "1", "shape": "C1-O2-C3-O4 0°; O2-C3-N5-C6 180°; C6-C7-C8-C9 -174°; C8-C9-C10-C11 103°; C9-C10-C11-O12 169°; C9 on C10 axial; C11 on C10 equatorial", "energy_above_the_lowest_ev": 0.000}
{"conformer": "2", "shape": "C1-O2-C3-O4 0°; O2-C3-N5-C6 0°; C6-C7-C8-C9 172°; C8-C9-C10-C11 -100°; C9-C10-C11-O12 -172°; C9 on C10 axial; C11 on C10 equatorial", "energy_above_the_lowest_ev": 0.075}
{"conformer": "3", "shape": "C1-O2-C3-O4 0°; O2-C3-N5-C6 180°; C6-C7-C8-C9 -177°; C8-C9-C10-C11 117°; C9-C10-C11-O12 -106°; C9 on C10 axial; C11 on C10 equatorial", "energy_above_the_lowest_ev": 0.075}
{"conformer": "4", "shape": "C1-O2-C3-O4 0°; O2-C3-N5-C6 179°; C6-C7-C8-C9 10°; C8-C9-C10-C11 110°; C9-C10-C11-O12 70°; C9 on C10 axial; C11 on C10 equatorial", "energy_above_the_lowest_ev": 0.115}
{"conformer": "5", "shape": "C1-O2-C3-O4 0°; O2-C3-N5-C6 2°; C6-C7-C8-C9 -179°; C8-C9-C10-C11 -46°; C9-C10-C11-O12 84°; C9 on C10 axial; C11 on C10 equatorial", "energy_above_the_lowest_ev": 0.147}

COC(=O)n1cc(/N=N/c2cccnn2)c2c1CCO2

{"conformer": "1", "shape": "C1-O2-C3-O4 0°; O2-C3-N5-C6 179°; C6-C7-N8-N9 178°; N8-N9-C10-C11 -18°", "energy_above_the_lowest_ev": 0.000}
{"conformer": "2", "shape": "C1-O2-C3-O4 0°; O2-C3-N5-C6 2°; C6-C7-N8-N9 180°; N8-N9-C10-C11 9°", "energy_above_the_lowest_ev": 0.001}
{"conformer": "3", "shape": "C1-O2-C3-O4 0°; O2-C3-N5-C6 1°; C6-C7-N8-N9 1°; N8-N9-C10-C11 10°", "energy_above_the_lowest_ev": 0.009}
{"conformer": "4", "shape": "C1-O2-C3-O4 0°; O2-C3-N5-C6 -178°; C6-C7-N8-N9 -2°; N8-N9-C10-C11 8°", "energy_above_the_lowest_ev": 0.030}
{"conformer": "5", "shape": "C1-O2-C3-O4 0°; O2-C3-N5-C6 -1°; C6-C7-N8-N9 -180°; N8-N9-C10-C11 146°", "energy_above_the_lowest_ev": 0.038}

COC(=O)n1cc2c(c1)[C@@H](N)C[C@@H](C(F)F)C2

{"conformer": "1", "shape": "C1-O2-C3-O4 0°; O2-C3-N5-C6 -179°; C8-C10-N11-H24 62°; C12-C13-C14-F15 -180°", "energy_above_the_lowest_ev": 0.000}
{"conformer": "2", "shape": "C1-O2-C3-O4 1°; O2-C3-N5-C6 0°; C8-C10-N11-H24 180°; C12-C13-C14-F15 56°", "energy_above_the_lowest_ev": 0.016}
{"conformer": "3", "shape": "C1-O2-C3-O4 0°; O2-C3-N5-C6 0°; C8-C10-N11-H24 179°; C12-C13-C14-F15 180°", "energy_above_the_lowest_ev": 0.017}
{"conformer": "4", "shape": "C1-O2-C3-O4 0°; O2-C3-N5-C6 -180°; C8-C10-N11-H24 -67°; C12-C13-C14-F15 -63°", "energy_above_the_lowest_ev": 0.035}
{"conformer": "5", "shape": "C1-O2-C3-O4 0°; O2-C3-N5-C6 0°; C8-C10-N11-H24 -176°; C12-C13-C14-F15 -56°", "energy_above_the_lowest_ev": 0.045}

COC(=O)n1cc2c(c1)[C@@H](N)C[C@H](C(F)F)C2

{"conformer": "1", "shape": "C1-O2-C3-O4 0°; O2-C3-N5-C6 1°; C8-C10-N11-H24 -169°; C12-C13-C14-F15 179°", "energy_above_the_lowest_ev": 0.000}
{"conformer": "2", "shape": "C1-O2-C3-O4 0°; O2-C3-N5-C6 -180°; C8-C10-N11-H24 -48°; C12-C13-C14-F15 -180°", "energy_above_the_lowest_ev": 0.000}
{"conformer": "3", "shape": "C1-O2-C3-O4 0°; O2-C3-N5-C6 -180°; C8-C10-N11-H24 63°; C12-C13-C14-F15 170°", "energy_above_the_lowest_ev": 0.005}
{"conformer": "4", "shape": "C1-O2-C3-O4 0°; O2-C3-N5-C6 0°; C8-C10-N11-H24 -66°; C12-C13-C14-F15 -63°", "energy_above_the_lowest_ev": 0.030}
{"conformer": "5", "shape": "C1-O2-C3-O4 0°; O2-C3-N5-C6 -179°; C8-C10-N11-H24 -65°; C12-C13-C14-F15 -62°", "energy_above_the_lowest_ev": 0.035}

COC(=O)n1ccc(C(C)=O)n1

{"conformer": "1", "shape": "C1-O2-C3-O4 0°; O2-C3-N5-C6 180°; C7-C8-C9-C10 -180°", "energy_above_the_lowest_ev": 0.000}
{"conformer": "2", "shape": "C1-O2-C3-O4 -1°; O2-C3-N5-C6 -1°; C7-C8-C9-C10 -179°", "energy_above_the_lowest_ev": 0.049}
{"conformer": "3", "shape": "C1-O2-C3-O4 0°; O2-C3-N5-C6 180°; C7-C8-C9-C10 1°", "energy_above_the_lowest_ev": 0.199}
{"conformer": "4", "shape": "C1-O2-C3-O4 0°; O2-C3-N5-C6 0°; C7-C8-C9-C10 0°", "energy_above_the_lowest_ev": 0.276}

COC(=O)n1ccc(C)n1

{"conformer": "1", "shape": "C1-O2-C3-O4 0°; O2-C3-N5-C6 180°", "energy_above_the_lowest_ev": 0.000}
{"conformer": "2", "shape": "C1-O2-C3-O4 0°; O2-C3-N5-C6 1°", "energy_above_the_lowest_ev": 0.084}
{"conformer": "3", "shape": "C1-O2-C3-O4 152°; O2-C3-N5-C6 169°", "energy_above_the_lowest_ev": 0.343}